## Bond lengths and angles, calculated (isolated molecules, atoms numbered as in the SMILES, hydrogens last)

### C=C[C@@H]1C[C@H](CC)C[C@@H](NC(=O)c2c[nH]nn2)C1

| bond | length (Å) |
| --- | --- |
| C1=C2 | 1.333 |
| C2-C3 | 1.500 |
| C3-C4 | 1.523 |
| C4-C5 | 1.527 |
| C5-C6 | 1.527 |
| C6-C7 | 1.523 |
| C5-C8 | 1.529 |
| C8-C9 | 1.524 |
| C9-N10 | 1.456 |
| N10-C11 | 1.347 |
| C11=O12 | 1.223 |
| C11-C13 | 1.481 |
| C13:C14 | 1.370 |
| C14:N15 | 1.346 |
| N15:N16 | 1.344 |
| N16:N17 | 1.298 |
| C9-C18 | 1.528 |
| C18-C3 | 1.531 |
| N17:C13 | 1.363 |
| C1-H19 | 1.080 |
| C1-H20 | 1.081 |
| C2-H21 | 1.086 |
| C3-H22 | 1.098 |
| C4-H23 | 1.092 |
| C4-H24 | 1.096 |
| C5-H25 | 1.098 |
| C6-H26 | 1.094 |
| C6-H27 | 1.093 |
| C7-H28 | 1.089 |
| C7-H29 | 1.091 |
| C7-H30 | 1.089 |
| C8-H31 | 1.091 |
| C8-H32 | 1.094 |
| C9-H33 | 1.091 |
| N10-H34 | 1.007 |
| C14-H35 | 1.073 |
| N15-H36 | 1.004 |
| C18-H37 | 1.094 |
| C18-H38 | 1.091 |

| angle | value (degrees) |
| --- | --- |
| C1-C2-C3 | 126.4 |
| C2-C3-C4 | 114.3 |
| C2-C3-C18 | 109.9 |
| C4-C3-C18 | 110.2 |
| C3-C4-C5 | 112.2 |
| C4-C5-C6 | 110.8 |
| C4-C5-C8 | 109.9 |
| C6-C5-C8 | 111.9 |
| C5-C6-C7 | 114.2 |
| C5-C8-C9 | 112.8 |
| C8-C9-N10 | 109.2 |
| C8-C9-C18 | 111.0 |
| N10-C9-C18 | 111.3 |
| C9-N10-C11 | 122.3 |

### C=C[C@@H]1C[C@H](CC)C[C@H](NC(=O)c2c[nH]nn2)C1

| bond | length (Å) |
| --- | --- |
| C1=C2 | 1.332 |
| C2-C3 | 1.497 |
| C3-C4 | 1.531 |
| C4-C5 | 1.527 |
| C5-C6 | 1.526 |
| C6-C7 | 1.523 |
| C5-C8 | 1.526 |
| C8-C9 | 1.525 |
| C9-N10 | 1.451 |
| N10-C11 | 1.348 |
| C11=O12 | 1.223 |
| C11-C13 | 1.480 |
| C13:C14 | 1.370 |
| C14:N15 | 1.346 |
| N15:N16 | 1.344 |
| N16:N17 | 1.298 |
| C9-C18 | 1.520 |
| C18-C3 | 1.530 |
| N17:C13 | 1.363 |
| C1-H19 | 1.082 |
| C1-H20 | 1.080 |
| C2-H21 | 1.087 |
| C3-H22 | 1.095 |
| C4-H23 | 1.092 |
| C4-H24 | 1.097 |
| C5-H25 | 1.098 |
| C6-H26 | 1.094 |
| C6-H27 | 1.093 |
| C7-H28 | 1.091 |
| C7-H29 | 1.089 |
| C7-H30 | 1.089 |
| C8-H31 | 1.096 |
| C8-H32 | 1.090 |
| C9-H33 | 1.092 |
| N10-H34 | 1.008 |
| C14-H35 | 1.073 |
| N15-H36 | 1.004 |
| C18-H37 | 1.097 |
| C18-H38 | 1.091 |

| angle | value (degrees) |
| --- | --- |
| C1-C2-C3 | 124.9 |
| C2-C3-C4 | 111.0 |
| C2-C3-C18 | 110.7 |
| C4-C3-C18 | 110.2 |
| C3-C4-C5 | 112.7 |
| C4-C5-C6 | 110.6 |
| C4-C5-C8 | 109.8 |
| C6-C5-C8 | 112.2 |
| C5-C6-C7 | 114.2 |
| C5-C8-C9 | 111.5 |
| C8-C9-N10 | 111.5 |
| C8-C9-C18 | 111.3 |
| N10-C9-C18 | 109.7 |
| C9-N10-C11 | 122.1 |

### C=C[C@@H]1C[C@@H](CC)C[C@@H]1OC

| bond | length (Å) |
| --- | --- |
| C1=C2 | 1.333 |
| C2-C3 | 1.492 |
| C3-C4 | 1.539 |
| C4-C5 | 1.548 |
| C5-C6 | 1.523 |
| C6-C7 | 1.522 |
| C5-C8 | 1.541 |
| C8-C9 | 1.524 |
| C9-O10 | 1.419 |
| O10-C11 | 1.408 |
| C9-C3 | 1.529 |
| C1-H12 | 1.083 |
| C1-H13 | 1.081 |
| C2-H14 | 1.084 |
| C3-H15 | 1.094 |
| C4-H16 | 1.090 |
| C4-H17 | 1.090 |
| C5-H18 | 1.092 |
| C6-H19 | 1.095 |
| C6-H20 | 1.092 |
| C7-H21 | 1.090 |
| C7-H22 | 1.091 |
| C7-H23 | 1.089 |
| C8-H24 | 1.089 |
| C8-H25 | 1.094 |
| C9-H26 | 1.096 |
| C11-H27 | 1.093 |
| C11-H28 | 1.086 |
| C11-H29 | 1.094 |

| angle | value (degrees) |
| --- | --- |
| C1-C2-C3 | 124.2 |
| C2-C3-C4 | 114.3 |
| C2-C3-C9 | 114.9 |
| C4-C3-C9 | 102.6 |
| C3-C4-C5 | 106.2 |
| C4-C5-C6 | 113.1 |
| C4-C5-C8 | 104.9 |
| C6-C5-C8 | 113.0 |
| C5-C6-C7 | 113.0 |
| C5-C8-C9 | 104.6 |
| C8-C9-O10 | 111.8 |
| C8-C9-C3 | 102.3 |
| O10-C9-C3 | 107.5 |
| C9-O10-C11 | 113.0 |

### C=C[C@@H]1C[C@H](CC)C[C@@H]1OC

| bond | length (Å) |
| --- | --- |
| C1=C2 | 1.333 |
| C2-C3 | 1.492 |
| C3-C4 | 1.533 |
| C4-C5 | 1.542 |
| C5-C6 | 1.523 |
| C6-C7 | 1.522 |
| C5-C8 | 1.550 |
| C8-C9 | 1.528 |
| C9-O10 | 1.421 |
| O10-C11 | 1.408 |
| C9-C3 | 1.529 |
| C1-H12 | 1.083 |
| C1-H13 | 1.080 |
| C2-H14 | 1.084 |
| C3-H15 | 1.095 |
| C4-H16 | 1.093 |
| C4-H17 | 1.089 |
| C5-H18 | 1.093 |
| C6-H19 | 1.093 |
| C6-H20 | 1.094 |
| C7-H21 | 1.089 |
| C7-H22 | 1.090 |
| C7-H23 | 1.091 |
| C8-H24 | 1.090 |
| C8-H25 | 1.091 |
| C9-H26 | 1.095 |
| C11-H27 | 1.094 |
| C11-H28 | 1.094 |
| C11-H29 | 1.086 |

| angle | value (degrees) |
| --- | --- |
| C1-C2-C3 | 124.2 |
| C2-C3-C4 | 114.7 |
| C2-C3-C9 | 114.8 |
| C4-C3-C9 | 101.8 |
| C3-C4-C5 | 105.0 |
| C4-C5-C6 | 112.9 |
| C4-C5-C8 | 105.1 |
| C6-C5-C8 | 112.9 |
| C5-C6-C7 | 112.9 |
| C5-C8-C9 | 105.9 |
| C8-C9-O10 | 111.5 |
| C8-C9-C3 | 103.1 |
| O10-C9-C3 | 107.4 |
| C9-O10-C11 | 112.7 |